A distorted molecule: calculated positions (Å) and forces (kcal/mol/Å, ±0.2); atoms in the order of the SMILES, hydrogens last

**C=C[C@@H]1C=C1C=O**

Energy above the relaxed shape: 15.1 kcal/mol

atom x y z Fx Fy Fz
C1 -0.306 -2.303 -0.882 47.7 57.3 -15.4
C2 0.201 -0.995 -0.858 -205.7 -98.8 105.0
C3 -0.640 0.011 -0.051 37.0 -2.7 -24.4
C4 -0.591 1.452 -0.508 -2.4 2.8 2.3
C5 0.092 1.183 0.562 -2.2 2.9 2.9
C6 1.009 1.632 1.612 -0.6 -0.9 -1.0
O7 1.266 2.798 1.805 0.5 0.9 0.4
H8 -1.212 -2.638 -0.395 1.5 8.1 1.3
H9 0.260 -3.034 -1.439 -2.3 -5.6 0.1
H10 1.004 -0.716 -1.295 123.0 42.0 -67.2
H11 -1.547 -0.337 0.436 3.5 -6.2 -3.9
H12 -0.887 2.147 -1.272 0.0 0.1 -0.2
H13 1.458 0.838 2.225 -0.1 0.0 0.2